Bonds broken and formed, calculated (isolated molecules, 298.15 K, bond dissociation enthalpies in kJ/mol, machine-learned potential, ±2 kJ/mol)

COC(O)C(=O)OCBr + ammonia, N → methylamine, CN + O=C(OCBr)C(O)O: ΔH 1.8 kJ/mol
  broken: C-O in COC(O)C(=O)OCBr 355.2, N-H in ammonia, N 448.6
  formed: C-N in methylamine, CN 352.4, O-H in O=C(OCBr)C(O)O 449.6